## Computed bond strengths (isolated molecules, 298.15 K, ±0.6 kcal/mol)

### CC(=O)CC=Cc1cccc(CN)c1

bond: radicals formed | bond dissociation enthalpy (kcal/mol)
C-C: [CH]=CCC(C)=O + NCc1c[c]ccc1 | 116.5
C-H: CC(=O)CC=Cc1cc[c]c(CN)c1 + [H] | 112.9
C-H: CC(=O)CC=Cc1c[c]cc(CN)c1 + [H] | 112.6
C-H: CC(=O)CC=Cc1[c]ccc(CN)c1 + [H] | 112.3
C-H: CC(=O)CC=Cc1[c]c(CN)ccc1 + [H] | 111.0
C-H: CC(=O)C[C]=Cc1cccc(CN)c1 + [H] | 108.3
C-H: CC(=O)CC=[C]c1cccc(CN)c1 + [H] | 104.1
N-H: CC(=O)CC=Cc1cccc(C[NH])c1 + [H] | 99.9
C-H: [CH2]C(=O)CC=Cc1cccc(CN)c1 + [H] | 96.1
C-C: [CH2]C(C)=O + [CH]=Cc1cccc(CN)c1 | 95.9
C-C: CC(=O)CC=Cc1c[c]ccc1 + [CH2]N | 95.1
C-C: [CH3] + NCc1cccc(C=CC[C]=O)c1 | 84.4
C-H: CC(=O)CC=Cc1cccc([CH]N)c1 + [H] | 80.2
C-H: CC(=O)[CH]C=Cc1cccc(CN)c1 + [H] | 75.9
C-N: [CH2]c1cccc(C=CCC(C)=O)c1 + [NH2] | 73.2
C-C: C[C]=O + [CH2]C=Cc1cccc(CN)c1 | 64.0

### CC(CC(N)=O)N(C)C

N-H: CC(CC([NH])=O)N(C)C + [H] | 113.7
C-H: [CH2]C(CC(N)=O)N(C)C + [H] | 102.0
C-N: CC(C[C]=O)N(C)C + [NH2] | 101.0
C-H: CC([CH]C(N)=O)N(C)C + [H] | 95.2
C-H: [CH2]N(C)C(C)CC(N)=O + [H] | 92.6
C-H: C[C](CC(N)=O)N(C)C + [H] | 91.8
C-C: [CH2]C(C)N(C)C + N[C]=O | 89.7
C-C: [CH3] + CN(C)[CH]CC(N)=O | 81.3
C-C: C[CH]N(C)C + [CH2]C(N)=O | 79.9
C-N: C[CH]CC(N)=O + C[N]C | 79.7
C-N: C[N]C(C)CC(N)=O + [CH3] | 77.4

### C=Cc1cccc(S(=O)(=O)NCC(F)(F)F)c1

C-F: C=Cc1cccc(S(=O)(=O)NC[C](F)F)c1 + [F] | 127.5
C-C: [CH]=C + O=S(=O)(NCC(F)(F)F)c1c[c]ccc1 | 116.5
C-H: C=Cc1cc[c]c(S(=O)(=O)NCC(F)(F)F)c1 + [H] | 114.4
C-H: C=Cc1[c]c(S(=O)(=O)NCC(F)(F)F)ccc1 + [H] | 113.5
C-H: C=Cc1[c]ccc(S(=O)(=O)NCC(F)(F)F)c1 + [H] | 113.3
C-H: C=Cc1c[c]cc(S(=O)(=O)NCC(F)(F)F)c1 + [H] | 113.3
C-H: [CH]=Cc1cccc(S(=O)(=O)NCC(F)(F)F)c1 + [H] | 111.7
C-H: C=[C]c1cccc(S(=O)(=O)NCC(F)(F)F)c1 + [H] | 103.4
N-H: C=Cc1cccc(S(=O)(=O)[N]CC(F)(F)F)c1 + [H] | 101.8
C-H: C=Cc1cccc(S(=O)(=O)N[CH]C(F)(F)F)c1 + [H] | 95.4
C-C: [CH2]NS(=O)(=O)c1cccc(C=C)c1 + F[C](F)F | 93.2
C-N: C=Cc1cccc(S([NH])(=O)=O)c1 + [CH2]C(F)(F)F | 91.5
C-S: C=Cc1c[c]ccc1 + O=[S](=O)NCC(F)(F)F | 85.2
N-S: C=Cc1cccc([S](=O)=O)c1 + [NH]CC(F)(F)F | 73.5